## Computed conformers (isolated molecules, atoms numbered as in the SMILES, hydrogens last, ±0.4 kJ/mol)

### C#CC(=C)CO/C=C\NC(C)=O

conformer,shape,ΔE (kJ/mol)
1,C2-C3-C5-O6 -178°; C3-C5-O6-C7 79°; C5-O6-C7-C8 -164°; C7-C8-N9-C10 180°; C8-N9-C10-C11 178°,0.0
2,C2-C3-C5-O6 61°; C3-C5-O6-C7 75°; C5-O6-C7-C8 -120°; C7-C8-N9-C10 179°; C8-N9-C10-C11 -178°,0.7
3,C2-C3-C5-O6 -178°; C3-C5-O6-C7 -172°; C5-O6-C7-C8 -155°; C7-C8-N9-C10 -179°; C8-N9-C10-C11 -178°,3.4
4,C2-C3-C5-O6 58°; C3-C5-O6-C7 67°; C5-O6-C7-C8 180°; C7-C8-N9-C10 -180°; C8-N9-C10-C11 180°,4.2
5,C2-C3-C5-O6 62°; C3-C5-O6-C7 -175°; C5-O6-C7-C8 162°; C7-C8-N9-C10 179°; C8-N9-C10-C11 -179°,5.9

### C#CC(=C)CO/C=C/S(C)(=O)=O

conformer,shape,ΔE (kJ/mol)
1,C2-C3-C5-O6 -180°; C3-C5-O6-C7 -179°; C5-O6-C7-C8 0°; C7-C8-S9-C10 111°,0.0
2,C2-C3-C5-O6 -172°; C3-C5-O6-C7 80°; C5-O6-C7-C8 -4°; C7-C8-S9-C10 111°,0.3
3,C2-C3-C5-O6 45°; C3-C5-O6-C7 72°; C5-O6-C7-C8 0°; C7-C8-S9-C10 109°,2.9

### C#CC(=C)CO/C=C/SC

conformer,shape,ΔE (kJ/mol)
1,C2-C3-C5-O6 179°; C3-C5-O6-C7 180°; C5-O6-C7-C8 -1°; C7-C8-S9-C10 -116°,0.0
2,C2-C3-C5-O6 -174°; C3-C5-O6-C7 80°; C5-O6-C7-C8 -5°; C7-C8-S9-C10 119°,0.5
3,C2-C3-C5-O6 176°; C3-C5-O6-C7 -81°; C5-O6-C7-C8 5°; C7-C8-S9-C10 -119°,0.5
4,C2-C3-C5-O6 64°; C3-C5-O6-C7 -176°; C5-O6-C7-C8 -1°; C7-C8-S9-C10 116°,4.5
5,C2-C3-C5-O6 177°; C3-C5-O6-C7 -79°; C5-O6-C7-C8 170°; C7-C8-S9-C10 118°,4.6

### C#CC(=C)CO/C=C/[SiH3]

conformer,shape,ΔE (kJ/mol)
1,C2-C3-C5-O6 180°; C3-C5-O6-C7 -180°; C5-O6-C7-C8 0°,0.0
2,C2-C3-C5-O6 -175°; C3-C5-O6-C7 81°; C5-O6-C7-C8 -5°,1.1
3,C2-C3-C5-O6 63°; C3-C5-O6-C7 -178°; C5-O6-C7-C8 -1°,4.2
4,C2-C3-C5-O6 177°; C3-C5-O6-C7 -80°; C5-O6-C7-C8 174°,5.1
5,C2-C3-C5-O6 47°; C3-C5-O6-C7 75°; C5-O6-C7-C8 1°,6.2

### C#CC(=C)CO/C=C\[SiH3]

conformer,shape,ΔE (kJ/mol)
1,C2-C3-C5-O6 -176°; C3-C5-O6-C7 81°; C5-O6-C7-C8 -166°,0.0
2,C2-C3-C5-O6 179°; C3-C5-O6-C7 176°; C5-O6-C7-C8 171°,3.7
3,C2-C3-C5-O6 56°; C3-C5-O6-C7 70°; C5-O6-C7-C8 -162°,5.6
4,C2-C3-C5-O6 56°; C3-C5-O6-C7 67°; C5-O6-C7-C8 -168°,5.7

### C#CC(=C)CO/C=C\[Si](C)(C)C

conformer,shape,ΔE (kJ/mol)
1,C2-C3-C5-O6 178°; C3-C5-O6-C7 -81°; C5-O6-C7-C8 170°; C7-C8-Si9-C10 62°,0.0
2,C2-C3-C5-O6 179°; C3-C5-O6-C7 177°; C5-O6-C7-C8 167°; C7-C8-Si9-C10 -176°,3.7
3,C2-C3-C5-O6 58°; C3-C5-O6-C7 72°; C5-O6-C7-C8 -167°; C7-C8-Si9-C10 -180°,4.5
4,C2-C3-C5-O6 65°; C3-C5-O6-C7 -93°; C5-O6-C7-C8 161°; C7-C8-Si9-C10 65°,7.1